Effects of one substituent, calculated (gas phase, 298.15 K, ±3 kJ/mol):

**Bond dissociation enthalpy**

substituent	molecule	product	bond dissociation enthalpy (kJ/mol)
4-fluorophenyl	C#CCNC(=O)Nc1ccc(F)cc1	C#CC[N]C(=O)Nc1ccc(F)cc1 + [H]	420
isopropenyl	C#CCNC(=O)NC(=C)C	C#CC[N]C(=O)NC(=C)C + [H]	422
benzyl	C#CCNC(=O)NCc1ccccc1	C#CC[N]C(=O)NCc1ccccc1 + [H]	427
2-furyl	C#CCNC(=O)Nc1ccco1	C#CC[N]C(=O)Nc1ccco1 + [H]	430
2-oxopropyl	C#CCNC(=O)NCC(C)=O	C#CC[N]C(=O)NCC(C)=O + [H]	430
methoxymethyl	C#CCNC(=O)NCOC	C#CC[N]C(=O)NCOC + [H]	433
H	C#CCNC(N)=O	C#CC[N]C(N)=O + [H]	433
fluoromethyl	C#CCNC(=O)NCF	C#CC[N]C(=O)NCF + [H]	440
propynyl	C#CCNC(=O)NC#CC	C#CC[N]C(=O)NC#CC + [H]	444
acetoxy	C#CCNC(=O)NOC(C)=O	C#CC[N]C(=O)NOC(C)=O + [H]	448
methylsulfonyl	C#CCNC(=O)NS(C)(=O)=O	C#CC[N]C(=O)NS(C)(=O)=O + [H]	452

substituent	molecule	product	bond dissociation enthalpy (kJ/mol)
2-thienyl	N#Cc1ccc(CC(C(=O)O)c2cccs2)cc1	[CH2]c1ccc(C#N)cc1 + O=C(O)[CH]c1cccs1	236
cyano	N#Cc1ccc(CC(C#N)C(=O)O)cc1	[CH2]c1ccc(C#N)cc1 + N#C[CH]C(=O)O	279
cyclopropyl	N#Cc1ccc(CC(C(=O)O)C2CC2)cc1	[CH2]c1ccc(C#N)cc1 + O=C(O)[CH]C1CC1	283
H	N#Cc1ccc(CCC(=O)O)cc1	[CH2]c1ccc(C#N)cc1 + [CH2]C(=O)O	309
difluoromethyl	N#Cc1ccc(CC(C(=O)O)C(F)F)cc1	[CH2]c1ccc(C#N)cc1 + O=C(O)[CH]C(F)F	310
trifluoromethyl	N#Cc1ccc(CC(C(=O)O)C(F)(F)F)cc1	[CH2]c1ccc(C#N)cc1 + O=C(O)[CH]C(F)(F)F	319

**Proton affinity**

substituent	molecule	product	proton affinity (kJ/mol)
H	CC(=S)OCc1ccco1	CC(=S)[OH+]Cc1ccco1	762
chloro	S=C(CCl)OCc1ccco1	S=C(CCl)[OH+]Cc1ccco1	764
4-fluorophenyl	Fc1ccc(CC(=S)OCc2ccco2)cc1	Fc1ccc(CC(=S)[OH+]Cc2ccco2)cc1	787
4-chlorophenyl	S=C(Cc1ccc(Cl)cc1)OCc1ccco1	S=C(Cc1ccc(Cl)cc1)[OH+]Cc1ccco1	788
isopropenyl	C=C(C)CC(=S)OCc1ccco1	C=C(C)CC(=S)[OH+]Cc1ccco1	792
phenyl	S=C(Cc1ccccc1)OCc1ccco1	S=C(Cc1ccccc1)[OH+]Cc1ccco1	793